Computed interaction energies (gas phase, molecules kept rigid in the shapes that they have in contact, zero with the same shapes far apart, machine-learned potential, ±0.1 kcal/mol):

N[C@@H]1CCC1=O and chloromethane, CCl, C···Cl:

distance (Å): energy (kcal/mol)
- 3.09: -2.9
- 3.29: -4.9
- 3.49: -5.4
- 3.69: -5.1
- 3.89: -4.6
- 4.19: -3.6
- 4.49: -2.8
- 4.99: -1.7
- 5.49: -1.1
- 6.49: -0.5
- 7.49: -0.3
- 9.49: -0.1

O=C=NCF and benzene, c1ccccc1, C···C:

- 2.85: -2.6
- 3.05: -4.8
- 3.25: -5.2
- 3.45: -5.0
- 3.65: -4.4
- 3.95: -3.5
- 4.25: -2.7
- 4.75: -1.7
- 5.25: -1.1
- 6.25: -0.5
- 7.25: -0.3
- 9.25: -0.1